**Geometry and vibrations of CO[C@@]1(S(N)(=O)=O)N[C@@](F)(CC(=O)c2ccsc2)Nc2cocc21, C13H14FN3O5S2 (calculated, gas phase, Å, at the energy minimum)**

38
CO[C@@]1(S(N)(=O)=O)N[C@@](F)(CC(=O)c2ccsc2)Nc2cocc21 C13H14FN3O5S2
H -0.84 -2.55 3.36
C 4.36 -2.34 -3.97
C 3.19 -0.30 -3.26
C -1.66 0.35 2.02
C 3.49 -2.58 -2.94
O -2.79 2.47 -1.02
H -0.33 2.22 3.35
H -3.91 -0.35 0.38
H 1.99 0.51 -0.50
O 1.58 -2.43 -0.83
N 0.20 -0.89 1.02
H 2.85 0.72 -3.17
O -2.21 -1.02 3.68
C -0.81 -0.80 1.97
H -0.58 1.73 -0.73
F -0.97 -0.85 -1.00
H 0.55 -1.81 0.80
S -3.13 1.71 0.14
C -1.18 -1.60 2.99
H 5.00 -3.05 -4.47
C 2.81 -1.40 -2.53
H 0.97 0.49 -1.94
H 3.32 -3.54 -2.49
N -0.48 1.16 0.11
H -0.12 3.87 2.71
S 4.36 -0.69 -4.43
C 1.23 -0.06 -1.03
C -1.54 1.46 1.05
O -4.11 2.14 1.08
H 0.70 2.50 1.92
O -1.34 2.72 1.60
C -0.20 2.82 2.45
H -2.90 -0.22 -0.95
H -3.29 0.74 3.49
N -3.59 0.24 -0.37
C 1.84 -1.40 -1.42
C -2.49 0.16 3.08
C -0.01 -0.14 -0.16

Vibrational wavenumbers, cm⁻¹: 15, 35, 55, 61, 72, 80, 93, 98, 133, 144, 150, 157, 170, 204, 218, 245, 269, 282, 300, 316, 331, 351, 365, 397, 408, 456, 464, 466, 495, 517, 528, 545, 551, 574, 597, 605, 630, 642, 646, 672, 691, 696, 715, 716, 721, 741, 788, 808, 824, 844, 863, 886, 900, 906, 920, 924, 936, 981, 1000, 1026, 1034, 1061, 1096, 1109, 1114, 1138, 1176, 1181, 1200, 1202, 1206, 1227, 1230, 1250, 1263, 1294, 1338, 1363, 1383, 1416, 1430, 1443, 1452, 1465, 1466, 1496, 1498, 1519, 1546, 1558, 1602, 1610, 1687, 1732, 3033, 3062, 3104, 3114, 3161, 3236, 3250, 3258, 3287, 3297, 3516, 3549, 3553, 3631
Zero-point energy: 174.5 kcal/mol
Entropy at 298.15 K (vibrations below 60 cm^-1 counted as 60): 650.4 J/(mol K)
Rotational constants (GHz): 0.427, 0.108, 0.099